## Calculated conformers (isolated molecules, atoms numbered as in the SMILES, hydrogens last, from a machine-learned potential, ±0.1 kcal/mol)

### COc1ccc(CC(=O)SCC(C)C)cc1

conformer  shape                                                                                          relative energy (kcal/mol)
1          C1-O2-C3-C4 1°; C5-C6-C7-C8 114°; C6-C7-C8-O9 86°; C7-C8-S10-C11 171°; C8-S10-C11-C12 -98°     0.00
2          C1-O2-C3-C4 -179°; C5-C6-C7-C8 107°; C6-C7-C8-O9 87°; C7-C8-S10-C11 170°; C8-S10-C11-C12 -96°  0.00
3          C1-O2-C3-C4 0°; C5-C6-C7-C8 103°; C6-C7-C8-O9 86°; C7-C8-S10-C11 173°; C8-S10-C11-C12 -79°     0.01
4          C1-O2-C3-C4 180°; C5-C6-C7-C8 104°; C6-C7-C8-O9 82°; C7-C8-S10-C11 177°; C8-S10-C11-C12 84°    0.35
5          C1-O2-C3-C4 179°; C5-C6-C7-C8 -74°; C6-C7-C8-O9 81°; C7-C8-S10-C11 176°; C8-S10-C11-C12 102°   0.64

### COc1ccc(CC(=O)SCC=O)cc1

conformer  shape                                                                                          relative energy (kcal/mol)
1          C1-O2-C3-C4 -180°; C5-C6-C7-C8 73°; C6-C7-C8-O9 -83°; C7-C8-S10-C11 -173°; C8-S10-C11-C12 84°  0.00
2          C1-O2-C3-C4 -179°; C5-C6-C7-C8 104°; C6-C7-C8-O9 85°; C7-C8-S10-C11 174°; C8-S10-C11-C12 -83°  0.06
3          C1-O2-C3-C4 0°; C5-C6-C7-C8 78°; C6-C7-C8-O9 -83°; C7-C8-S10-C11 -174°; C8-S10-C11-C12 85°     0.06
4          C1-O2-C3-C4 -179°; C5-C6-C7-C8 103°; C6-C7-C8-O9 80°; C7-C8-S10-C11 176°; C8-S10-C11-C12 86°   0.20

### COc1ccc(CC(=O)SCCC(C)=O)cc1

conformer  shape                                                                                          relative energy (kcal/mol)
1          C1-O2-C3-C4 1°; C5-C6-C7-C8 82°; C6-C7-C8-O9 -80°; C7-C8-S10-C11 -173°; C8-S10-C11-C12 74°     0.00
2          C1-O2-C3-C4 -179°; C5-C6-C7-C8 102°; C6-C7-C8-O9 84°; C7-C8-S10-C11 173°; C8-S10-C11-C12 -74°  0.00
3          C1-O2-C3-C4 -180°; C5-C6-C7-C8 -74°; C6-C7-C8-O9 83°; C7-C8-S10-C11 173°; C8-S10-C11-C12 -78°  0.89
4          C1-O2-C3-C4 180°; C5-C6-C7-C8 104°; C6-C7-C8-O9 84°; C7-C8-S10-C11 176°; C8-S10-C11-C12 80°    1.28
5          C1-O2-C3-C4 -179°; C5-C6-C7-C8 108°; C6-C7-C8-O9 87°; C7-C8-S10-C11 177°; C8-S10-C11-C12 80°   1.33